**Electron affinities of radicals (computed, isolated molecules, 298.15 K, machine-learned potential, ±2 kJ/mol)**

| radical | anion | electron affinity (kJ/mol) |
| --- | --- | --- |
| OC1CCCCC[N]C1 | OC1CCCCC[N-]C1 | 116 |
| CC([NH])CO | CC([NH-])CO | 133 |
| CC(=O)NCNC(=O)[CH]F | CC(=O)NCNC(=O)[CH-]F | 177 |
| CC(=O)Nc1cccc(C(=O)NC[NH])c1 | CC(=O)Nc1cccc(C(=O)NC[NH-])c1 | 179 |
| COc1ccc(C2[C](C(=O)O)NC2=O)cc1 | COc1ccc(C2C(=O)N[C-]2C(=O)O)cc1 | 180 |
| C=CC1CCCC(C[O])C1 | C=CC1CCCC(C[O-])C1 | 188 |
| [CH2]C(=O)NCNC(=O)CF | [CH2-]C(=O)NCNC(=O)CF | 191 |
| [O]C1CCCCCNC1 | [O-]C1CCCCCNC1 | 194 |
| CC(N)C[O] | CC(N)C[O-] | 197 |
| CCCC=NCC[O] | CCCC=NCC[O-] | 206 |
| O=C([CH]Br)C=CCCc1ccccc1 | O=C(C=CCCc1ccccc1)[CH-]Br | 218 |
| [CH2]C(=O)Nc1cccc(C(=O)NCN)c1 | [CH2-]C(=O)Nc1cccc(C(=O)NCN)c1 | 218 |
| [NH]c1ccc(C(C=O)C=C[N+](=O)[O-])cc1 | [NH-]c1ccc(C(C=O)C=C[N+](=O)[O-])cc1 | 227 |
| COc1ccc([C]2C(=O)NC2C(=O)O)cc1 | COc1ccc([C-]2C(=O)NC2C(=O)O)cc1 | 230 |
| Nc1ccc([C](C=O)C=C[N+](=O)[O-])cc1 | Nc1ccc([C-](C=O)C=C[N+](=O)[O-])cc1 | 272 |
| CC(=O)[N]c1cccc(C(=O)NCN)c1 | CC(=O)[N-]c1cccc(C(=O)NCN)c1 | 293 |
| CC(=O)Nc1cccc(C(=O)[N]CN)c1 | CC(=O)Nc1cccc(C(=O)[N-]CN)c1 | 307 |
| CC(=O)[N]CNC(=O)CF | CC(=O)[N-]CNC(=O)CF | 313 |
| CC(=O)NC[N]C(=O)CF | CC(=O)NC[N-]C(=O)CF | 338 |
| COc1ccc(C2C(=O)[N]C2C(=O)O)cc1 | COc1ccc(C2C(=O)[N-]C2C(=O)O)cc1 | 369 |
| COc1ccc(C2C(=O)NC2C([O])=O)cc1 | COc1ccc(C2C(=O)NC2C(=O)[O-])cc1 | 399 |